Computed conformers of CC(=O)Oc1ccc(C#N)nn1 (gas phase, atoms numbered as in the SMILES, hydrogens last, ±0.4 kJ/mol)

conformer: shape, ΔE (kJ/mol)
- 1: C1-C2-O4-C5 179°; C2-O4-C5-C6 53°, 0.0
- 2: C1-C2-O4-C5 34°; C2-O4-C5-C6 -153°, 13.1